# Isomers of C15H23N3O3S, computed (isolated molecules, 298.15 K, machine-learned potential, ±0.3 kcal/mol)

isomer: ΔH relative to the lowest isomer listed (kcal/mol)
NS(=O)(=O)[C@H]1CNCN(CC[C@H]2CCc3ccccc3O2)C1: 0.8
NS(=O)(=O)[C@H]1CNCN(CC[C@@H]2CCc3ccccc3O2)C1: 0.0